## Proton affinities (calculated, gas phase, 298.15 K, from a machine-learned potential, ±0.5 kcal/mol)

### CN(C)COP(=O)(O)O

ion formed	atom	proton affinity (kcal/mol)
C[NH+](C)COP(=O)(O)O	N	226.0

### COCOP(=O)(O)O

ion formed	atom	proton affinity (kcal/mol)
COCOP(O)(O)=[OH+]	O	207.9